# Electron affinities of radicals, calculated (isolated molecules, 298.15 K, from a machine-learned potential, ±0.03 eV)

radical: anion; electron affinity (eV)
N#C[C](N)Cc1ccc(C#N)cc1: N#Cc1ccc(C[C-](N)C#N)cc1; 1.500
N#Cc1ccc(CC([NH])C#N)cc1: N#Cc1ccc(CC([NH-])C#N)cc1; 2.197
O=C1[C](c2ccco2)CCC1CCO: O=C1[C-](c2ccco2)CCC1CCO; 2.241
O=C1[C](CCO)CCC1c1ccco1: O=C1[C-](CCO)CCC1c1ccco1; 2.318
N#CC1=CC=C(c2ccc([N+](=O)[O-])cc2)[N]1: N#Cc1ccc(-c2ccc([N+](=O)[O-])cc2)[n-]1; 3.631